Tautomeric equilibria, computed (gas phase, 298.15 K, machine-learned potential, ±0.5 kcal/mol):

{"tautomer_a": "COc1coc(OC(C)=O)n1", "tautomer_b": "C=C(O)Oc1nc(OC)co1", "delta_h_a_to_b_kcal_per_mol": 21.1, "delta_g_a_to_b_kcal_per_mol": 22.5, "b_at_equilibrium": "<1"}
{"tautomer_a": "C#Cc1cnc(Cc2ccccc2)nc1", "tautomer_b": "C#CC1=CNC(=Cc2ccccc2)N=C1", "delta_h_a_to_b_kcal_per_mol": 18.1, "delta_g_a_to_b_kcal_per_mol": 18.1, "b_at_equilibrium": "<1"}
{"tautomer_a": "NC(=O)c1ncsn1", "tautomer_b": "N=C(O)c1ncsn1", "delta_h_a_to_b_kcal_per_mol": 11.5, "delta_g_a_to_b_kcal_per_mol": 11.9, "b_at_equilibrium": "<1"}
{"tautomer_a": "C#CCCC(CC=O)C(=O)OC", "tautomer_b": "C#CCCC(CC=O)=C(O)OC", "delta_h_a_to_b_kcal_per_mol": 24.2, "delta_g_a_to_b_kcal_per_mol": 24.3, "b_at_equilibrium": "<1"}
{"tautomer_a": "C#CCCC(CC=O)C(=O)OC", "tautomer_b": "C#CCCC(C=CO)C(=O)OC", "delta_h_a_to_b_kcal_per_mol": 7.0, "delta_g_a_to_b_kcal_per_mol": 7.4, "b_at_equilibrium": "<1"}
{"tautomer_a": "C#CCCC(CC=O)C(=O)OC", "tautomer_b": "C#CCCC(C=CO)=C(O)OC", "delta_h_a_to_b_kcal_per_mol": 30.5, "delta_g_a_to_b_kcal_per_mol": 30.4, "b_at_equilibrium": "<1"}
{"tautomer_a": "CC(Cc1ccncc1)OC(=O)CCl", "tautomer_b": "CC(Cc1ccncc1)OC(O)=CCl", "delta_h_a_to_b_kcal_per_mol": 23.3, "delta_g_a_to_b_kcal_per_mol": 23.6, "b_at_equilibrium": "<1"}
{"tautomer_a": "O=C1OC(O)CC1c1ccccc1", "tautomer_b": "OC1=C(c2ccccc2)CC(O)O1", "delta_h_a_to_b_kcal_per_mol": 19.2, "delta_g_a_to_b_kcal_per_mol": 19.1, "b_at_equilibrium": "<1"}